Enthalpies of homolysis (computed, gas phase, 298.15 K, ±0.5 kcal/mol):

**CCCNS(=O)(=O)c1cccc(F)c1**

bond: radicals formed, enthalpy of homolysis (kcal/mol)
C-F: CCCNS(=O)(=O)c1c[c]ccc1 + fluorine atom ([F]), 126.1
C-H: CCCNS(=O)(=O)c1[c]c(F)ccc1 + hydrogen atom ([H]), 116.8
C-H: CCCNS(=O)(=O)c1cc[c]c(F)c1 + hydrogen atom ([H]), 115.6
C-H: CCCNS(=O)(=O)c1[c]ccc(F)c1 + hydrogen atom ([H]), 115.3
C-H: CCCNS(=O)(=O)c1c[c]cc(F)c1 + hydrogen atom ([H]), 113.4
C-H: [CH2]CCNS(=O)(=O)c1cccc(F)c1 + hydrogen atom ([H]), 101.0
N-H: CCC[N]S(=O)(=O)c1cccc(F)c1 + hydrogen atom ([H]), 100.7
C-H: C[CH]CNS(=O)(=O)c1cccc(F)c1 + hydrogen atom ([H]), 99.2
C-H: CC[CH]NS(=O)(=O)c1cccc(F)c1 + hydrogen atom ([H]), 94.7
C-C: methyl radical ([CH3]) + [CH2]CNS(=O)(=O)c1cccc(F)c1, 90.3
C-N: [CH2]CC + [NH]S(=O)(=O)c1cccc(F)c1, 90.3
C-C: ethyl radical ([CH2]C) + [CH2]NS(=O)(=O)c1cccc(F)c1, 85.0
C-S: CCCN[S](=O)=O + Fc1c[c]ccc1, 84.4
N-S: CCC[NH] + O=[S](=O)c1cccc(F)c1, 74.9

**CP(C)C(CC=O)CCO**

O-H: CP(C)C(CC=O)CC[O] + hydrogen atom ([H]), 107.8
C-H: [CH2]P(C)C(CC=O)CCO + hydrogen atom ([H]), 99.7
C-H: CP(C)C([CH]CO)CC=O + hydrogen atom ([H]), 96.8
C-O: [CH2]CC(CC=O)P(C)C + hydroxyl radical ([OH]), 96.5
C-H: CP(C)C(C[CH]O)CC=O + hydrogen atom ([H]), 95.0
C-H: CP(C)[C](CC=O)CCO + hydrogen atom ([H]), 92.1
C-H: CP(C)C(C[C]=O)CCO + hydrogen atom ([H]), 90.3
C-H: CP(C)C([CH]C=O)CCO + hydrogen atom ([H]), 88.1
C-C: [CH2]C(CC=O)P(C)C + [CH2]O, 87.2
C-C: CP(C)[CH]CC=O + [CH2]CO, 85.7
C-C: [CH2]C(CCO)P(C)C + formyl radical ([CH]=O), 84.2
C-C: CP(C)[CH]CCO + [CH2]C=O, 76.7
C-P: methyl radical ([CH3]) + C[P]C(CC=O)CCO, 74.3
C-P: C[P]C + O=CC[CH]CCO, 70.1

**C[Si](C)(C)C(CO)Cc1snnc1F**

C-F: C[Si](C)(C)C(CO)Cc1[c]nns1 + fluorine atom ([F]), 127.0
C-C: [CH2]C(CO)[Si](C)(C)C + Fc1[c]snn1, 109.7
O-H: C[Si](C)(C)C(C[O])Cc1snnc1F + hydrogen atom ([H]), 106.2
C-H: [CH2][Si](C)(C)C(CO)Cc1snnc1F + hydrogen atom ([H]), 101.1
C-H: C[Si](C)(C)[C](CO)Cc1snnc1F + hydrogen atom ([H]), 95.3
C-H: C[Si](C)(C)C([CH]O)Cc1snnc1F + hydrogen atom ([H]), 92.9
C-O: [CH2]C(Cc1snnc1F)[Si](C)(C)C + hydroxyl radical ([OH]), 92.9
C-Si: methyl radical ([CH3]) + C[Si](C)C(CO)Cc1snnc1F, 92.9
C-Si: C[Si](C)C + OC[CH]Cc1snnc1F, 89.1
C-H: C[Si](C)(C)C([CH]c1snnc1F)CO + hydrogen atom ([H]), 85.1
C-C: C[Si](C)(C)[CH]Cc1snnc1F + [CH2]O, 84.2
C-C: C[Si](C)(C)[CH]CO + [CH2]c1snnc1F, 74.3

**NC(=O)c1cccc(C2CC2)n1**

C-H: NC(=O)c1[c]ccc(C2CC2)n1 + hydrogen atom ([H]), 116.0
N-H: [NH]C(=O)c1cccc(C2CC2)n1 + hydrogen atom ([H]), 116.0
C-H: NC(=O)c1cc[c]c(C2CC2)n1 + hydrogen atom ([H]), 113.5
C-H: NC(=O)c1c[c]cc(C2CC2)n1 + hydrogen atom ([H]), 112.2
C-C: NC(=O)c1ccc[c]n1 + [CH]1CC1, 111.6
C-H: NC(=O)c1cccc(C2[CH]C2)n1 + hydrogen atom ([H]), 110.0
C-N: amino radical ([NH2]) + O=[C]c1cccc(C2CC2)n1, 104.4
C-C: N[C]=O + [c]1cccc(C2CC2)n1, 101.4
C-H: NC(=O)c1cccc([C]2CC2)n1 + hydrogen atom ([H]), 101.0

**CN(C)CC(=O)Nc1cccc(C=O)c1**

C-N: CN(C)CC([NH])=O + O=Cc1c[c]ccc1, 115.5
C-H: CN(C)CC(=O)Nc1[c]c(C=O)ccc1 + hydrogen atom ([H]), 114.4
C-H: CN(C)CC(=O)Nc1cc[c]c(C=O)c1 + hydrogen atom ([H]), 114.1
C-H: CN(C)CC(=O)Nc1[c]ccc(C=O)c1 + hydrogen atom ([H]), 113.6
C-H: CN(C)CC(=O)Nc1c[c]cc(C=O)c1 + hydrogen atom ([H]), 112.9
N-H: CN(C)CC(=O)[N]c1cccc(C=O)c1 + hydrogen atom ([H]), 103.6
C-C: CN(C)CC(=O)Nc1c[c]ccc1 + formyl radical ([CH]=O), 99.5
C-H: [CH2]N(C)CC(=O)Nc1cccc(C=O)c1 + hydrogen atom ([H]), 94.7
C-H: CN(C)CC(=O)Nc1cccc([C]=O)c1 + hydrogen atom ([H]), 91.2
C-N: CN(C)C[C]=O + [NH]c1cccc(C=O)c1, 86.9
C-H: CN(C)[CH]C(=O)Nc1cccc(C=O)c1 + hydrogen atom ([H]), 86.0
C-C: [CH2]N(C)C + O=[C]Nc1cccc(C=O)c1, 82.8
C-N: C[N]C + [CH2]C(=O)Nc1cccc(C=O)c1, 79.2
C-N: methyl radical ([CH3]) + C[N]CC(=O)Nc1cccc(C=O)c1, 78.4

**CCCC(C)(C)C**

C-H: [CH2]C(C)(C)CCC + hydrogen atom ([H]), 101.9
C-H: [CH2]CCC(C)(C)C + hydrogen atom ([H]), 101.4
C-H: CC[CH]C(C)(C)C + hydrogen atom ([H]), 99.4
C-H: C[CH]CC(C)(C)C + hydrogen atom ([H]), 98.2
C-C: methyl radical ([CH3]) + [CH2]CC(C)(C)C, 88.7
C-C: ethyl radical ([CH2]C) + [CH2]C(C)(C)C, 88.2
C-C: CCC[C](C)C + methyl radical ([CH3]), 86.8
C-C: [CH2]CC + tert-butyl radical (C[C](C)C), 85.6

**CCc1cccc(S)c1CO**

C-H: CCc1cc[c]c(S)c1CO + hydrogen atom ([H]), 113.5
C-H: CCc1[c]ccc(S)c1CO + hydrogen atom ([H]), 112.8
C-H: CCc1c[c]cc(S)c1CO + hydrogen atom ([H]), 112.6
O-H: CCc1cccc(S)c1C[O] + hydrogen atom ([H]), 106.0
C-H: [CH2]Cc1cccc(S)c1CO + hydrogen atom ([H]), 100.7
C-C: ethyl radical ([CH2]C) + OCc1[c]cccc1S, 100.2
C-C: CCc1[c]c(S)ccc1 + [CH2]O, 98.8
C-H: C[CH]c1cccc(S)c1CO + hydrogen atom ([H]), 88.2
C-S: CCc1ccc[c]c1CO + sulfanyl radical ([SH]), 87.6
C-H: CCc1cccc(S)c1[CH]O + hydrogen atom ([H]), 83.1
C-O: [CH2]c1c(S)cccc1CC + hydroxyl radical ([OH]), 81.8
S-H: CCc1cccc([S])c1CO + hydrogen atom ([H]), 79.8
C-C: methyl radical ([CH3]) + [CH2]c1cccc(S)c1CO, 77.9

**CN(C)CC(=O)CCO**

O-H: CN(C)CC(=O)CC[O] + hydrogen atom ([H]), 107.5
C-O: [CH2]CC(=O)CN(C)C + hydroxyl radical ([OH]), 96.4
C-H: CN(C)CC(=O)C[CH]O + hydrogen atom ([H]), 93.3
C-H: [CH2]N(C)CC(=O)CCO + hydrogen atom ([H]), 93.0
C-H: CN(C)CC(=O)[CH]CO + hydrogen atom ([H]), 92.6
C-C: CN(C)C[C]=O + [CH2]CO, 84.8
C-C: [CH2]C(=O)CN(C)C + [CH2]O, 82.5
C-H: CN(C)[CH]C(=O)CCO + hydrogen atom ([H]), 80.6
C-N: methyl radical ([CH3]) + C[N]CC(=O)CCO, 78.5
C-C: [CH2]N(C)C + O=[C]CCO, 75.9
C-N: C[N]C + [CH2]C(=O)CCO, 72.9